Proton affinities, computed (gas phase, 298.15 K, ±0.4 kcal/mol)

O=C1CCC1O

ion formed: atom | proton affinity (kcal/mol)
- OC1CCC1=[OH+]: O | 194.2
- O=C1CCC1[OH2+]: O | 180.7

O=C1CCC1[SiH3]

- [OH+]=C1CCC1[SiH3]: O | 197.2